# Calculated bond dissociation enthalpies (gas phase, 298.15 K, from a machine-learned potential, ±2 kJ/mol)

## CP(C)C[SiH3]

bond: radicals formed | bond dissociation enthalpy (kJ/mol)
- C-H: [CH2]P(C)C[SiH3] + [H] (hydrogen atom) | 407.4
- C-H: CP(C)[CH][SiH3] + [H] (hydrogen atom) | 389.4
- Si-H: CP(C)C[SiH2] + [H] (hydrogen atom) | 385.0
- C-Si: [CH2]P(C)C + [SiH3] | 348.2
- C-P: [CH3] (methyl radical) + C[P]C[SiH3] | 306.4
- C-P: C[P]C + [CH2][SiH3] | 304.1

## CP(C)[SiH2]CBr

- C-H: [CH2]P(C)[SiH2]CBr + [H] (hydrogen atom) | 399.1
- C-H: CP(C)[SiH2][CH]Br + [H] (hydrogen atom) | 397.2
- Si-H: CP(C)[SiH]CBr + [H] (hydrogen atom) | 373.4
- C-Si: CP(C)[SiH2] + [CH2]Br | 346.7
- C-P: [CH3] (methyl radical) + C[P][SiH2]CBr | 302.5
- P-Si: C[P]C + [SiH2]CBr | 293.8
- C-Br: [CH2][SiH2]P(C)C + [Br] (bromine atom) | 281.9

## CP(C)[SiH2]CCc1ccccc1

- C-H: CP(C)[SiH2]CCc1[c]cccc1 + [H] (hydrogen atom) | 472.1
- C-H: CP(C)[SiH2]CCc1cc[c]cc1 + [H] (hydrogen atom) | 472.0
- C-H: CP(C)[SiH2]CCc1c[c]ccc1 + [H] (hydrogen atom) | 470.6
- C-C: [CH2]C[SiH2]P(C)C + [c]1ccccc1 (phenyl radical) | 422.4
- C-H: CP(C)[SiH2][CH]Cc1ccccc1 + [H] (hydrogen atom) | 403.3
- C-H: [CH2]P(C)[SiH2]CCc1ccccc1 + [H] (hydrogen atom) | 399.3
- Si-H: CP(C)[SiH]CCc1ccccc1 + [H] (hydrogen atom) | 372.2
- C-H: CP(C)[SiH2]C[CH]c1ccccc1 + [H] (hydrogen atom) | 353.7
- C-Si: CP(C)[SiH2] + [CH2]Cc1ccccc1 | 350.7
- C-C: [CH2][SiH2]P(C)C + [CH2]c1ccccc1 (benzyl radical) | 311.6
- C-P: [CH3] (methyl radical) + C[P][SiH2]CCc1ccccc1 | 299.7
- P-Si: C[P]C + [SiH2]CCc1ccccc1 | 297.4

## CP(C)[SiH2]Cc1ccco1

- C-H: CP(C)[SiH2]Cc1[c]cco1 + [H] (hydrogen atom) | 502.9
- C-H: CP(C)[SiH2]Cc1cc[c]o1 + [H] (hydrogen atom) | 501.8
- C-H: CP(C)[SiH2]Cc1c[c]co1 + [H] (hydrogen atom) | 501.0
- C-C: [CH2][SiH2]P(C)C + [c]1ccco1 | 466.0
- C-H: [CH2]P(C)[SiH2]Cc1ccco1 + [H] (hydrogen atom) | 399.4
- Si-H: CP(C)[SiH]Cc1ccco1 + [H] (hydrogen atom) | 376.0
- C-H: CP(C)[SiH2][CH]c1ccco1 + [H] (hydrogen atom) | 349.1
- C-P: [CH3] (methyl radical) + C[P][SiH2]Cc1ccco1 | 302.9
- P-Si: C[P]C + [SiH2]Cc1ccco1 | 301.8
- C-Si: CP(C)[SiH2] + [CH2]c1ccco1 | 295.0

## CS(=O)(=O)C[SiH2]CO

- C-H: [CH2]S(=O)(=O)C[SiH2]CO + [H] (hydrogen atom) | 438.5
- C-H: CS(=O)(=O)[CH][SiH2]CO + [H] (hydrogen atom) | 421.7
- O-H: CS(=O)(=O)C[SiH2]C[O] + [H] (hydrogen atom) | 417.1
- C-Si: [CH2]S(C)(=O)=O + OC[SiH2] | 405.3
- Si-H: CS(=O)(=O)C[SiH]CO + [H] (hydrogen atom) | 388.7
- C-O: [CH2][SiH2]CS(C)(=O)=O + [OH] (hydroxyl radical) | 377.3
- C-H: CS(=O)(=O)C[SiH2][CH]O + [H] (hydrogen atom) | 366.4
- C-Si: CS(=O)(=O)C[SiH2] + [CH2]O | 353.2
- C-S: C[S](=O)=O + [CH2][SiH2]CO | 314.0
- C-S: [CH3] (methyl radical) + O=[S](=O)C[SiH2]CO | 304.6

## CS(=O)(=O)C[SiH2]c1ccccc1

- C-H: CS(=O)(=O)C[SiH2]c1cc[c]cc1 + [H] (hydrogen atom) | 471.0
- C-H: CS(=O)(=O)C[SiH2]c1c[c]ccc1 + [H] (hydrogen atom) | 471.0
- C-H: CS(=O)(=O)C[SiH2]c1[c]cccc1 + [H] (hydrogen atom) | 465.6
- C-H: [CH2]S(=O)(=O)C[SiH2]c1ccccc1 + [H] (hydrogen atom) | 438.6
- C-Si: CS(=O)(=O)C[SiH2] + [c]1ccccc1 (phenyl radical) | 425.3
- C-H: CS(=O)(=O)[CH][SiH2]c1ccccc1 + [H] (hydrogen atom) | 419.6
- Si-H: CS(=O)(=O)C[SiH]c1ccccc1 + [H] (hydrogen atom) | 386.6
- C-Si: [CH2]S(C)(=O)=O + [SiH2]c1ccccc1 | 384.3
- C-S: C[S](=O)=O + [CH2][SiH2]c1ccccc1 | 304.7
- C-S: [CH3] (methyl radical) + O=[S](=O)C[SiH2]c1ccccc1 | 302.5

## CS(=O)(=O)[SiH2]CB(O)O

- B-O: CS(=O)(=O)[SiH2]C[B]O + [OH] (hydroxyl radical) | 627.6
- O-H: CS(=O)(=O)[SiH2]CB([O])O + [H] (hydrogen atom) | 484.8
- C-B: [CH2][SiH2]S(C)(=O)=O + O[B]O | 462.7
- C-H: [CH2]S(=O)(=O)[SiH2]CB(O)O + [H] (hydrogen atom) | 436.5
- C-H: CS(=O)(=O)[SiH2][CH]B(O)O + [H] (hydrogen atom) | 413.0
- C-Si: CS(=O)(=O)[SiH2] + [CH2]B(O)O | 393.3
- Si-H: CS(=O)(=O)[SiH]CB(O)O + [H] (hydrogen atom) | 383.0
- S-Si: C[S](=O)=O + OB(O)C[SiH2] | 296.7
- C-S: [CH3] (methyl radical) + O=[S](=O)[SiH2]CB(O)O | 271.5

## CS(=O)(=O)[SiH2]Cc1ccccc1

- C-H: CS(=O)(=O)[SiH2]Cc1cc[c]cc1 + [H] (hydrogen atom) | 473.6
- C-H: CS(=O)(=O)[SiH2]Cc1c[c]ccc1 + [H] (hydrogen atom) | 471.8
- C-H: CS(=O)(=O)[SiH2]Cc1[c]cccc1 + [H] (hydrogen atom) | 470.8
- C-H: [CH2]S(=O)(=O)[SiH2]Cc1ccccc1 + [H] (hydrogen atom) | 435.4
- C-C: [CH2][SiH2]S(C)(=O)=O + [c]1ccccc1 (phenyl radical) | 430.9
- Si-H: CS(=O)(=O)[SiH]Cc1ccccc1 + [H] (hydrogen atom) | 383.8
- C-H: CS(=O)(=O)[SiH2][CH]c1ccccc1 + [H] (hydrogen atom) | 373.5
- C-Si: CS(=O)(=O)[SiH2] + [CH2]c1ccccc1 (benzyl radical) | 332.7
- S-Si: C[S](=O)=O + [SiH2]Cc1ccccc1 | 281.1
- C-S: [CH3] (methyl radical) + O=[S](=O)[SiH2]Cc1ccccc1 | 269.5